**Proton affinities, computed (isolated molecules, 298.15 K, machine-learned potential, ±2 kJ/mol)**

**C1COC2CCC2C1**

| ion formed | atom | proton affinity (kJ/mol) |
| --- | --- | --- |
| C1C[OH+]C2CCC2C1 | O | 838.0 |

**C1COC2CCCC2C1**

| ion formed | atom | proton affinity (kJ/mol) |
| --- | --- | --- |
| C1C[OH+]C2CCCC2C1 | O | 835.8 |

**C1COC2CCOC2C1**

| ion formed | atom | proton affinity (kJ/mol) |
| --- | --- | --- |
| C1COC2CC[OH+]C2C1 | O | 839.3 |
| C1C[OH+]C2CCOC2C1 | O | 838.4 |